## Conformers of COP(=O)(CF)OC (calculated, isolated molecules, atoms numbered as in the SMILES, hydrogens last, from a machine-learned potential, ±0.4 kJ/mol)

conformer	shape	ΔE (kJ/mol)
1	C1-O2-P3-O4 -57°; O2-P3-C5-F6 -57°; O2-P3-O7-C8 -163°	0.00
2	C1-O2-P3-O4 -39°; O2-P3-C5-F6 55°; O2-P3-O7-C8 -32°	3.92
3	C1-O2-P3-O4 -24°; O2-P3-C5-F6 177°; O2-P3-O7-C8 88°	4.10
4	C1-O2-P3-O4 42°; O2-P3-C5-F6 -52°; O2-P3-O7-C8 -169°	4.55
5	C1-O2-P3-O4 32°; O2-P3-C5-F6 58°; O2-P3-O7-C8 28°	10.51

16
COP(=O)(CF)OC conformer 1, 0.00 kJ/mol
C 2.309 -0.087 -0.912
O 1.418 -0.722 0.017
P 0.145 0.050 0.505
O 0.327 1.348 1.150
C -0.601 -1.158 1.622
F -0.864 -2.361 0.996
O -0.747 0.083 -0.801
C -1.830 1.020 -0.882
H 2.622 0.881 -0.528
H 3.164 -0.744 -1.012
H 1.815 0.031 -1.874
H 0.075 -1.328 2.459
H -1.535 -0.743 2.003
H -2.111 1.075 -1.927
H -2.676 0.663 -0.297
H -1.512 1.993 -0.519

16
COP(=O)(CF)OC conformer 2, 3.92 kJ/mol
C -1.463 1.495 -0.942
O -0.919 0.246 -0.491
P 0.645 0.023 -0.572
O 1.318 0.537 -1.755
C 1.331 0.800 0.914
F 0.742 0.302 2.071
O 0.766 -1.522 -0.350
C -0.132 -2.289 0.468
H -0.978 1.803 -1.865
H -1.331 2.257 -0.176
H -2.521 1.329 -1.109
H 1.169 1.878 0.875
H 2.401 0.604 0.950
H 0.183 -3.321 0.370
H -0.062 -1.971 1.504
H -1.150 -2.171 0.109

16
COP(=O)(CF)OC conformer 3, 4.10 kJ/mol
C -0.618 2.112 -0.802
O -0.416 1.117 0.213
P 0.359 -0.220 -0.142
O 0.334 -0.574 -1.557
C 1.984 0.079 0.593
F 2.800 -1.023 0.451
O -0.235 -1.264 0.869
C -1.412 -1.999 0.499
H 0.291 2.695 -0.941
H -0.897 1.641 -1.740
H -1.413 2.758 -0.446
H 1.872 0.306 1.653
H 2.444 0.928 0.086
H -1.505 -2.807 1.216
H -2.285 -1.352 0.555
H -1.302 -2.395 -0.507

16
COP(=O)(CF)OC conformer 4, 4.55 kJ/mol
C -1.998 1.179 1.192
O -1.268 -0.018 0.888
P 0.147 0.119 0.221
O 1.036 1.161 0.728
C -0.147 0.389 -1.548
F -0.988 -0.567 -2.088
O 0.615 -1.373 0.368
C 1.988 -1.686 0.095
H -2.800 0.886 1.859
H -2.419 1.602 0.281
H -1.348 1.903 1.677
H -0.590 1.375 -1.690
H 0.807 0.364 -2.076
H 2.157 -2.681 0.488
H 2.643 -0.969 0.584
H 2.166 -1.685 -0.980